Deprotonation enthalpies (calculated, isolated molecules, 298.15 K, ±2 kJ/mol)

**O=C1CC([N+](=O)[O-])CCN1S**

| ion formed | atom | deprotonation enthalpy (kJ/mol) |
| --- | --- | --- |
| O=C1CC([N+](=O)[O-])CCN1[S-] | S | 1394 |
| O=C1C[C-]([N+](=O)[O-])CCN1S | C | 1440 |
| O=C1[CH-]C([N+](=O)[O-])CCN1S | C | 1464 |

**C#CCP(COCS)c1nn[nH]n1**

| ion formed | atom | deprotonation enthalpy (kJ/mol) |
| --- | --- | --- |
| C#CCP(COCS)c1nn[n-]n1 | N | 1345 |
| C#CCP(COC[S-])c1nn[nH]n1 | S | 1431 |
| [C-]#CCP(COCS)c1nn[nH]n1 | C | 1511 |